**Bonds broken and formed, calculated (gas phase, 298.15 K, bond dissociation enthalpies in kJ/mol, machine-learned potential, ±2 kJ/mol)**

COC(=O)COCF + Cl (hydrogen chloride) → COC(=O)CCl + OCF
Broken: C-O in COC(=O)COCF 325.3, Cl-H in Cl (hydrogen chloride) 431.1
Formed: C-Cl in COC(=O)CCl 318.9, O-H in OCF 435.8
ΔH = 756.4 - 754.7 = 1.7 kJ/mol